# Geometry, calculated (isolated molecules, Å, at the energy minimum)

16
C5H6F2O3
H 1.2885 2.1867 -2.2302
C -0.5300 -0.6106 0.5841
H 2.1308 -0.2439 -0.1561
C -0.5591 0.3894 -0.4814
H -0.7770 -2.1875 2.1761
C -1.8533 -1.2646 0.9154
H -2.2389 -1.7352 0.0044
C 1.9363 0.7770 -0.4577
C 0.5297 1.0090 -0.9644
H -2.5609 -0.4771 1.1966
F 2.8022 1.1270 -1.4580
O -1.7146 -2.2002 1.9401
F 2.1874 1.6072 0.5776
O 0.4683 -0.9452 1.2033
O 0.4086 1.9239 -1.9371
H -1.5178 0.6440 -0.9125

Structure: O=C(/C=C(/O)C(F)F)CO

16
C5H6F2O3
C -0.8161 -1.4756 2.1690
C 0.3179 0.4797 -0.9298
O 0.1199 -0.3180 -1.8522
H -0.5041 -1.6589 -0.9944
H 0.1683 2.5925 -0.8828
F -0.3485 -0.5769 3.0611
H 1.8064 1.9702 -0.6983
H 0.2247 0.8749 1.2322
C 0.0361 0.1565 0.4517
C 0.8730 1.8426 -1.2567
O 1.0866 2.0013 -2.6265
H 0.8212 1.1681 -3.0367
O -0.7392 -2.0170 -0.1060
C -0.4734 -1.0555 0.7641
F -2.1620 -1.5258 2.3003
H -0.4107 -2.4582 2.4053

Structure: O=C(/C=C(\O)C(F)F)CO

40
C11H17F3N6O2S
H -1.4189 5.9613 0.6294
N 0.4242 -1.9837 -2.1876
C -0.8581 -0.3314 -0.1167
H -0.7221 -1.8263 2.2040
H 1.2316 2.5018 1.1337
H -0.2966 2.3741 -1.9440
H -1.1464 4.4159 -1.0319
H -0.4256 -3.3879 1.4376
N -0.0642 0.6181 -0.8704
H -1.7944 -0.6134 -0.6194
O 2.6680 0.4340 1.1325
N 0.2133 -2.8469 -3.1390
O 0.8292 0.0395 2.2122
H 1.3736 3.2781 -0.4488
C 2.1829 -2.5384 1.0278
H -1.6969 4.6600 1.8063
C -0.8240 -2.3888 1.2817
N -0.1396 -2.4600 -1.0606
F 1.8817 -2.7403 2.3114
H -1.8243 1.7249 -1.3407
C -0.6789 2.8096 0.1061
C -0.7267 -3.6533 -1.2990
C -0.7666 1.8785 -1.0916
N 1.6441 -0.1892 1.3304
C -0.4925 -3.8876 -2.6296
H -1.8819 -2.4646 1.0329
C 0.7659 3.2082 0.4533
H 0.1776 0.2025 -1.7621
S 0.6566 4.8435 1.2432
N -1.4603 4.0149 -0.1534
F 1.9182 -3.6646 0.3642
H 1.8782 -1.1035 -0.5097
C 1.3994 -1.3676 0.4277
H -1.2333 -4.2216 -0.5441
H -1.1208 0.1141 0.8405
F 3.4889 -2.3182 0.9512
C -1.1573 4.9442 0.9057
H -0.7792 -4.7264 -3.2360
C -0.1034 -1.6440 0.1665
H -1.1216 2.3345 0.9861

Structure: C[C@@](CNC[C@H]1CSCN1)([C@@H]([N+](=O)[O-])C(F)(F)F)n1ccnn1

23
C7H12N2O2
C -2.5441 -1.5930 1.1846
H -0.9861 1.0680 -1.1741
C -0.7266 1.2937 -0.1412
H 2.3655 -0.3966 1.5403
H 1.3179 1.8466 -0.4819
H 0.9506 1.3119 1.1660
H -1.7171 -2.1293 1.6477
H -3.2148 -2.3024 0.7138
O -1.9598 -0.8860 -1.0390
C 1.2690 -0.5004 -1.6049
H 2.7261 -1.5748 0.2744
H 3.2604 0.1059 0.0902
O -1.4683 0.4375 0.7233
C 2.4517 -0.5392 0.4648
H -3.0550 -1.0255 1.9568
C -1.1193 2.6769 0.1529
C 0.7655 1.1013 0.1127
H 1.9962 0.1692 -2.0887
C -1.9784 -0.6804 0.1439
H 0.2976 -0.3760 -2.0765
H 1.5842 -1.5285 -1.7697
N 1.1765 -0.2562 -0.1734
N -1.3916 3.7772 0.3779

Structure: CC(=O)O[C@@H](C#N)CN(C)C

28
C12H11BN2O2
C 1.1578 -0.0028 3.1004
H -1.6788 -2.2171 -0.4253
H 0.0338 2.9151 -2.0591
C -0.4220 0.0641 -0.3039
B -0.8657 -0.8421 -1.5435
H 2.4021 -2.8993 1.8785
O -0.6762 -0.4564 -2.8218
H -0.3514 0.4595 -2.8738
H 1.4605 -3.5629 -2.3203
C 1.3814 -3.0104 -1.4168
C 0.3621 -0.3823 0.8023
C 1.2464 -2.3740 -0.3998
H -2.4078 1.3246 -1.7957
H 1.1680 0.6477 3.9628
C -0.7781 2.0872 0.9751
C -1.6649 1.9974 -1.3671
C 1.8259 -1.1975 3.0814
C 1.8257 -1.9861 1.9161
H -2.1917 2.8843 -1.0051
N -0.1501 1.6598 2.0426
C 1.1230 -1.5972 0.7930
H 2.3815 -1.5273 3.9474
N -0.6880 2.3076 -2.4270
C -0.9491 1.3429 -0.2150
H -1.1386 2.8068 -3.1838
C 0.4379 0.4339 1.9625
O -1.6293 -1.9552 -1.3444
H -1.2144 3.0795 1.0401

Structure: C#Cc1cccc2ncc(CN)c(B(O)O)c12

22
C7H13NO
C 0.9762 -0.8384 0.4698
H 2.9396 -0.6451 1.1091
H -0.3495 1.7290 0.7504
C 1.9030 -2.0931 2.4283
H 0.1618 1.2894 -2.1207
H -3.3409 0.6891 -0.9811
C 1.9897 -1.1375 1.2882
H -2.4118 1.4384 -2.2937
H -2.5024 -0.3299 -2.1565
H 2.1339 -1.5889 3.3675
C -0.0645 0.4093 -1.5020
N -1.2766 0.5613 -0.7204
C 1.1552 0.1254 -0.6422
C -1.2103 1.7699 0.0844
H -0.0061 -1.2738 0.5961
H -1.1238 2.6752 -0.5355
H 2.6331 -2.8950 2.3133
H 0.9109 -2.5329 2.5048
O 2.2218 0.6500 -0.8960
H -2.1093 1.8503 0.6927
H -0.1888 -0.4483 -2.1697
C -2.4410 0.5955 -1.5866

Structure: C/C=C/C(=O)CN(C)C